Relaxed molecules: computed positions (Å); atoms in the order of the SMILES, hydrogens last

C=NOC(=O)Cc1ccncc1

atom  x (Å)   y (Å)   z (Å)
C1    -2.602  1.956   0.401
N2    -1.491  1.662   -0.139
O3    -0.450  2.310   0.562
C4    0.806   1.977   0.128
O5    1.730   2.511   0.669
C6    0.935   0.934   -0.955
C7    0.705   -0.450  -0.401
C8    1.452   -0.923  0.674
C9    1.217   -2.209  1.144
N10   0.310   -3.039  0.622
C11   -0.401  -2.575  -0.409
C12   -0.245  -1.303  -0.947
H13   -3.478  1.523   -0.056
H14   -2.676  2.601   1.269
H15   0.238   1.132   -1.763
H16   1.956   1.023   -1.321
H17   2.203   -0.299  1.142
H18   1.787   -2.593  1.979
H19   -1.133  -3.256  -0.825
H20   -0.863  -0.983  -1.775

CC(=O)NC(=O)CCC(=O)S

atom  x (Å)   y (Å)   z (Å)
C1    3.133   0.184   0.316
C2    2.513   0.388   -1.030
O3    3.109   0.832   -1.985
N4    1.162   0.053   -1.202
C5    0.260   -0.458  -0.293
O6    0.533   -0.732  0.854
C7    -1.121  -0.694  -0.874
C8    -2.161  -0.752  0.227
C9    -2.299  0.592   0.909
O10   -1.797  1.604   0.493
S11   -3.300  0.538   2.381
H12   3.075   -0.862  0.608
H13   2.590   0.745   1.072
H14   4.165   0.513   0.254
H15   0.827   0.267   -2.128
H16   -1.095  -1.641  -1.414
H17   -1.362  0.091   -1.589
H18   -1.892  -1.496  0.976
H19   -3.138  -1.024  -0.174
H20   -3.202  1.853   2.599

CCC/C=C\[S@@](C)=O

atom  x (Å)   y (Å)   z (Å)
C1    -2.489  -0.262  0.376
C2    -1.813  0.565   1.461
C3    -0.374  0.942   1.096
C4    0.511   -0.263  1.045
C5    1.125   -0.774  -0.023
S6    0.938   -0.131  -1.666
C7    2.695   0.092   -1.971
O8    0.512   -1.270  -2.515
H9    -2.502  0.280   -0.570
H10   -1.965  -1.201  0.207
H11   -3.519  -0.493  0.645
H12   -2.379  1.482   1.634
H13   -1.813  0.015   2.405
H14   -0.366  1.466   0.140
H15   0.020   1.631   1.847
H16   0.635   -0.791  1.986
H17   1.707   -1.689  0.025
H18   2.796   0.419   -3.003
H19   3.085   0.848   -1.291
H20   3.197   -0.863  -1.829